Calculated proton affinities (isolated molecules, 298.15 K, ±0.02 eV):

**NC(=O)CN=CBr**

| ion formed | atom | proton affinity (eV) |
| --- | --- | --- |
| NC(=O)C[NH+]=CBr | N | 9.190 |
| NC(=[OH+])CN=CBr | O | 9.153 |

**NC(=O)CN=CC(=O)O**

| ion formed | atom | proton affinity (eV) |
| --- | --- | --- |
| NC(=O)C[NH+]=CC(=O)O | N | 9.252 |
| NC(=[OH+])CN=CC(=O)O | O | 9.237 |